Vibrations (calculated, isolated molecules, harmonic)

C#COC(=O)[C@]1(NC)SCC[C@H]1NC(C)=O, C10H14N2O3S:

Frequencies (harmonic, cm-1): 35, 48, 59, 66, 79, 86, 110, 135, 153, 176, 185, 206, 228, 254, 259, 303, 366, 380, 415, 424, 435, 462, 525, 537, 577, 590, 626, 642, 665, 671, 707, 731, 794, 816, 860, 885, 922, 961, 990, 997, 1026, 1036, 1060, 1069, 1100, 1133, 1148, 1161, 1175, 1205, 1223, 1254, 1265, 1302, 1327, 1352, 1379, 1407, 1462, 1481, 1484, 1488, 1492, 1500, 1508, 1526, 1534, 1742, 1845, 2236, 3006, 3058, 3074, 3081, 3082, 3095, 3133, 3140, 3143, 3146, 3148, 3478, 3548, 3587
Zero-point energy: 622.1 kJ/mol
Entropy at 298.15 K (vibrations below 60 cm^-1 counted as 60): 562.1 J/(mol K)
Rotational constants (GHz): 0.886, 0.309, 0.286

C#COC(=O)[C@]1(NC)SCC[C@@H]1NC(C)=O, C10H14N2O3S:

Frequencies (harmonic, cm-1): 42, 46, 60, 70, 77, 98, 100, 132, 149, 180, 195, 204, 240, 258, 298, 311, 336, 378, 416, 420, 430, 461, 478, 528, 573, 580, 590, 629, 640, 647, 698, 704, 745, 815, 836, 879, 916, 960, 994, 1008, 1023, 1050, 1059, 1086, 1122, 1156, 1162, 1177, 1188, 1213, 1233, 1270, 1280, 1302, 1332, 1382, 1393, 1408, 1460, 1478, 1492, 1497, 1499, 1505, 1521, 1537, 1545, 1750, 1847, 2236, 3004, 3056, 3066, 3070, 3097, 3102, 3123, 3133, 3137, 3141, 3162, 3477, 3564, 3650
Zero-point energy: 622.7 kJ/mol
Entropy at 298.15 K (vibrations below 60 cm^-1 counted as 60): 561.8 J/(mol K)
Rotational constants (GHz): 0.546, 0.442, 0.338

C#COC(=O)[C@H]1NC[C@H](CC(F)F)[C@]1(C)C(=O)C#N, C12H12F2N2O3:

Frequencies (harmonic, cm-1): 22, 38, 58, 58, 79, 92, 105, 136, 147, 164, 183, 199, 228, 245, 278, 281, 307, 331, 354, 396, 402, 421, 422, 436, 464, 521, 542, 581, 587, 624, 635, 662, 698, 743, 779, 789, 843, 852, 884, 901, 936, 940, 992, 1025, 1052, 1061, 1090, 1100, 1122, 1150, 1161, 1167, 1172, 1186, 1235, 1251, 1294, 1306, 1333, 1366, 1382, 1389, 1401, 1418, 1423, 1430, 1482, 1485, 1503, 1508, 1515, 1741, 1862, 2239, 2268, 3037, 3042, 3057, 3060, 3069, 3114, 3118, 3120, 3123, 3133, 3476, 3508
Zero-point energy: 606.1 kJ/mol
Entropy at 298.15 K (vibrations below 60 cm^-1 counted as 60): 582.9 J/(mol K)
Rotational constants (GHz): 0.631, 0.286, 0.234

C#COC(=O)[C@H]1NC[C@H](CC(F)F)[C@@]1(C)C(=O)C#N, C12H12F2N2O3:

Frequencies (harmonic, cm-1): 29, 42, 46, 59, 60, 65, 106, 115, 123, 140, 152, 185, 220, 229, 253, 269, 293, 314, 345, 361, 385, 418, 425, 446, 461, 508, 532, 576, 590, 621, 635, 642, 666, 744, 751, 806, 841, 863, 888, 911, 942, 976, 986, 1033, 1046, 1057, 1099, 1119, 1146, 1151, 1164, 1166, 1175, 1209, 1215, 1253, 1289, 1298, 1321, 1348, 1367, 1378, 1399, 1416, 1423, 1450, 1462, 1484, 1504, 1510, 1531, 1760, 1849, 2239, 2267, 3023, 3050, 3056, 3062, 3069, 3083, 3088, 3118, 3129, 3144, 3476, 3566
Zero-point energy: 604.2 kJ/mol
Entropy at 298.15 K (vibrations below 60 cm^-1 counted as 60): 598.8 J/(mol K)
Rotational constants (GHz): 0.546, 0.260, 0.239